Conformers of O=[N+]([O-])c1ccc([C@@H]2COOO2)cc1 (calculated, gas phase, atoms numbered as in the SMILES, hydrogens last, ±0.4 kJ/mol):

| conformer | shape | ΔE (kJ/mol) |
| --- | --- | --- |
| 1 | O1-N2-C4-C5 1°; C6-C7-C8-C9 66° | 0.00 |
| 2 | O1-N2-C4-C5 0°; C6-C7-C8-C9 75° | 0.77 |